**Calculated enthalpies of homolysis (gas phase, 298.15 K, from a machine-learned potential, ±2 kJ/mol)**

CC(C)(C)C1CCCC(Cl)C1

bond,radicals formed,enthalpy of homolysis (kJ/mol)
C-C,[CH3] + C[C](C)C1CCCC(Cl)C1,358.5
C-C,C[C](C)C + ClC1C[CH]CCC1,348.6
C-Cl,CC(C)(C)C1C[CH]CCC1 + [Cl],361.9
C-H,[CH2]C(C)(C)C1CCCC(Cl)C1 + [H],426.5
C-H,CC(C)(C)[C]1CCCC(Cl)C1 + [H],407.6
C-H,CC(C)(C)C1[CH]CCC(Cl)C1 + [H],413.0
C-H,CC(C)(C)C1C[CH]CC(Cl)C1 + [H],414.0
C-H,CC(C)(C)C1CC[CH]C(Cl)C1 + [H],411.4
C-H,CC(C)(C)C1CCC[C](Cl)C1 + [H],403.7
C-H,CC(C)(C)C1[CH]C(Cl)CCC1 + [H],409.5

N#Cc1ccc(Cc2cccc(O)c2)cc1

bond,radicals formed,enthalpy of homolysis (kJ/mol)
C-C,[C]#N + Oc1cccc(Cc2cc[c]cc2)c1,561.5
C-C,N#Cc1cc[c]cc1 + [CH2]c1cccc(O)c1,382.9
C-C,[CH2]c1ccc(C#N)cc1 + Oc1c[c]ccc1,377.3
C-O,N#Cc1ccc(Cc2c[c]ccc2)cc1 + [OH],467.0
C-H,N#Cc1[c]cc(Cc2cccc(O)c2)cc1 + [H],478.3
C-H,N#Cc1c[c]c(Cc2cccc(O)c2)cc1 + [H],473.8
C-H,N#Cc1ccc([CH]c2cccc(O)c2)cc1 + [H],346.3
C-H,N#Cc1ccc(Cc2[c]ccc(O)c2)cc1 + [H],476.1
C-H,N#Cc1ccc(Cc2c[c]cc(O)c2)cc1 + [H],471.7
C-H,N#Cc1ccc(Cc2cc[c]c(O)c2)cc1 + [H],475.7
O-H,N#Cc1ccc(Cc2cccc([O])c2)cc1 + [H],367.1
C-H,N#Cc1ccc(Cc2[c]c(O)ccc2)cc1 + [H],475.3

CP(C)c1noc(Br)n1

bond,radicals formed,enthalpy of homolysis (kJ/mol)
C-P,[CH3] + C[P]c1noc(Br)n1,304.5
C-P,C[P]C + Brc1n[c]no1,394.2
C-Br,CP(C)c1n[c]on1 + [Br],349.3
C-H,[CH2]P(C)c1noc(Br)n1 + [H],413.3

CS(=O)(=O)c1cc(S(C)(=O)=O)on1

bond,radicals formed,enthalpy of homolysis (kJ/mol)
C-S,[CH3] + CS(=O)(=O)c1cc([S](=O)=O)no1,314.9
C-S,C[S](=O)=O + CS(=O)(=O)c1c[c]no1,337.4
C-S,CS(=O)(=O)c1c[c]on1 + C[S](=O)=O,341.0
C-S,CS(=O)(=O)c1cc([S](=O)=O)on1 + [CH3],313.5
C-H,[CH2]S(=O)(=O)c1cc(S(C)(=O)=O)on1 + [H],441.0
C-H,CS(=O)(=O)c1[c]c(S(C)(=O)=O)on1 + [H],523.3
C-H,[CH2]S(=O)(=O)c1cc(S(C)(=O)=O)no1 + [H],438.4

COCCC(=O)CC(O)S

bond,radicals formed,enthalpy of homolysis (kJ/mol)
C-O,[CH3] + [O]CCC(=O)CC(O)S,356.3
C-O,C[O] + [CH2]CC(=O)CC(O)S,361.0
C-C,[CH2]OC + [CH2]C(=O)CC(O)S,341.8
C-C,[CH2]COC + O=[C]CC(O)S,363.3
C-C,COCC[C]=O + [CH2]C(O)S,355.7
C-C,[CH2]C(=O)CCOC + O[CH]S,333.9
C-O,COCCC(=O)C[CH]S + [OH],384.0
C-S,COCCC(=O)C[CH]O + [SH],297.7
C-H,[CH2]OCCC(=O)CC(O)S + [H],406.5
C-H,CO[CH]CC(=O)CC(O)S + [H],399.7
C-H,COC[CH]C(=O)CC(O)S + [H],397.6
C-H,COCCC(=O)[CH]C(O)S + [H],388.7
C-H,COCCC(=O)C[C](O)S + [H],386.6
O-H,COCCC(=O)CC([O])S + [H],447.2
S-H,COCCC(=O)CC(O)[S] + [H],367.0

CC#CNC(=O)NOC(F)(F)F

bond,radicals formed,enthalpy of homolysis (kJ/mol)
C-C,[CH3] + [C]#CNC(=O)NOC(F)(F)F,484.8
C-N,[C]#CC + [NH]C(=O)NOC(F)(F)F,518.2
C-N,CC#C[NH] + O=[C]NOC(F)(F)F,324.0
C-N,CC#CN[C]=O + [NH]OC(F)(F)F,334.7
N-O,CC#CNC([NH])=O + [O]C(F)(F)F,276.9
C-O,CC#CNC(=O)N[O] + F[C](F)F,292.7
C-F,CC#CNC(=O)NO[C](F)F + [F],538.6
C-H,[CH2]C#CNC(=O)NOC(F)(F)F + [H],378.2
N-H,CC#C[N]C(=O)NOC(F)(F)F + [H],377.9
N-H,CC#CNC(=O)[N]OC(F)(F)F + [H],389.3

CSc1ccc(C=O)o1

bond,radicals formed,enthalpy of homolysis (kJ/mol)
C-S,[CH3] + O=Cc1ccc([S])o1,254.3
C-S,C[S] + O=Cc1cc[c]o1,390.2
C-C,CSc1cc[c]o1 + [CH]=O,440.8
C-H,[CH2]Sc1ccc(C=O)o1 + [H],399.3
C-H,CSc1[c]cc(C=O)o1 + [H],503.1
C-H,CSc1c[c]c(C=O)o1 + [H],501.8
C-H,CSc1ccc([C]=O)o1 + [H],379.8